A distorted molecule, calculated positions (bohr) and forces (hartree/bohr, ±0.00018). Atoms in the order of the SMILES, hydrogens last

N[C@H](CO)CC1CCC1

Energy above the relaxed shape: 0.0645 hartree

24
positions, forces
N 0.000 2.509 4.711 -0.0740 -0.1046 0.1278
C 0.623 1.103 2.586 0.0242 0.0124 -0.0572
C 2.811 2.790 1.788 0.0189 -0.0066 -0.0251
O 4.612 3.011 3.738 0.0040 -0.0023 -0.0035
C -1.390 0.860 0.536 -0.0006 0.0006 0.0015
C -0.476 -0.418 -1.857 0.0001 -0.0004 0.0007
C -2.441 -1.202 -3.870 0.0001 -0.0003 0.0002
C -0.875 -3.622 -4.331 -0.0005 -0.0003 -0.0001
C 0.345 -3.221 -1.713 -0.0004 -0.0003 0.0005
H -1.442 0.850 5.869 0.0546 0.0606 -0.0272
H -1.423 3.665 4.640 -0.0270 0.0358 -0.0236
H 1.397 -0.764 3.008 -0.0021 0.0029 0.0076
H 2.058 4.652 1.257 -0.0011 -0.0012 0.0003
H 3.778 2.010 0.149 0.0039 0.0020 -0.0012
H 3.624 3.111 5.267 -0.0002 0.0018 -0.0012
H -2.969 -0.234 1.302 -0.0012 -0.0003 0.0005
H -2.132 2.743 0.095 0.0007 -0.0004 0.0002
H 1.011 0.689 -2.761 -0.0002 0.0000 0.0004
H -2.758 0.068 -5.454 -0.0002 0.0002 -0.0002
H -4.250 -1.644 -2.986 0.0000 -0.0001 0.0001
H 0.494 -3.351 -5.841 0.0002 0.0002 -0.0001
H -1.893 -5.377 -4.659 0.0002 0.0002 0.0001
H -0.716 -4.205 -0.241 0.0002 0.0002 -0.0004
H 2.345 -3.643 -1.491 0.0004 0.0000 0.0000